Computed acidities (isolated molecules, 298.15 K, ±0.5 kcal/mol):

**Cc1ccc(C2COC(=O)C2)cc1**

ion formed: atom; deprotonation enthalpy (kcal/mol)
- Cc1ccc(C2[CH-]C(=O)OC2)cc1: C; 363.5

**O=C(S)CC(=O)CCl**

- O=C([S-])CC(=O)CCl: S; 324.2
- O=C(S)[CH-]C(=O)CCl: C; 328.3
- O=C(S)CC(=O)[CH-]Cl: C; 345.4

**ONCc1ccccn1**

- [O-]NCc1ccccn1: O; 371.0
- O[N-]Cc1ccccn1: N; 382.0